# Computed reaction thermochemistry (gas phase, 298.15 K, machine-learned potential, ±0.8 kcal/mol)

reaction	type	heat of reaction (kcal/mol)	ΔG (kcal/mol)	log10 K
CC(CC=O)(C(N)Cl)C1CCCN1 + methane (C) ⇌ CC(C(N)Cl)C1CCCN1 + propanal (CCC=O)	exchange of groups with methane	3.0	-1.0	0.7
CC(CC=O)(C(N)Cl)C1CCCN1 + water (O) ⇌ CC(CC(O)O)(C(N)Cl)C1CCCN1	hydration of the carbonyl group	-4.6	5.7	-4.2
CC(CC=O)(C(N)Cl)C1CCCN1 + hydrogen cyanide (C#N) ⇌ CC(CC(O)C#N)(C(N)Cl)C1CCCN1	addition of hydrogen cyanide to the carbonyl group	-16.3	-4.7	3.4
CC(CC=O)(C(N)Cl)C1CCCN1 + methane (C) ⇌ formaldehyde (C=O) + CCC(C)(C(N)Cl)C1CCCN1	exchange of groups with methane	14.2	11.8	-8.7